Geometry (computed, isolated molecules, Å, at the energy minimum):

O=[N+]([O-])[C@]1(CC2CCCCCCC2)O[C@@H]1Cl, C11H18ClNO3

34
O=[N+]([O-])[C@]1(CC2CCCCCCC2)O[C@@H]1Cl C11H18ClNO3
H -0.17 1.82 -0.62
H -0.33 -1.78 -1.88
H -2.13 0.43 -0.80
O 2.07 3.03 -1.84
H -2.02 1.17 1.20
C -1.19 0.09 -1.24
H -3.20 -1.14 0.33
C -0.03 0.74 -0.49
Cl 5.19 1.77 -0.75
H -2.96 -2.53 1.35
H 0.70 1.23 1.46
C -1.34 -2.20 -0.03
C -1.96 -0.81 2.07
H -2.07 -1.69 -1.97
O 2.37 3.28 0.30
C 3.86 0.66 -0.61
C 0.03 0.48 1.03
H -1.55 -3.24 -0.28
H -0.39 -2.21 0.51
C -2.44 -1.68 0.91
O 3.09 0.71 0.57
C -1.32 0.55 1.76
H 0.50 -0.48 1.22
C 2.47 1.13 -0.62
H 4.10 -0.32 -0.98
H -1.17 1.05 2.71
H -2.82 -0.63 2.73
H -1.19 0.50 -2.26
C 1.30 0.37 -1.16
H 1.24 0.57 -2.23
H -1.25 -1.39 2.66
H 1.52 -0.68 -1.01
N 2.30 2.62 -0.71
C -1.21 -1.43 -1.34

Rotational constants (GHz): 0.985, 0.235, 0.232

O=[N+]([O-])[C@]1(CCc2ccc(Cl)nc2)CCCC[C@@H]1C(F)(F)F, C14H16ClF3N2O2

38
O=[N+]([O-])[C@]1(CCc2ccc(Cl)nc2)CCCC[C@@H]1C(F)(F)F C14H16ClF3N2O2
H 1.11 -0.40 0.97
H 3.58 0.71 0.78
H -3.11 -2.13 -1.01
H -1.45 1.82 -0.68
Cl 6.39 -0.92 -2.55
H -2.38 -2.62 1.33
C 4.87 -0.30 -1.99
C 2.50 0.66 -1.08
C -2.48 -0.38 2.72
H -0.59 -1.13 2.29
C 2.63 0.33 -2.43
C 0.46 0.03 0.20
N -0.45 1.57 1.83
H -2.74 1.39 0.41
H 1.42 1.96 0.21
C -0.86 0.46 0.87
H 1.80 0.47 -3.11
H -3.84 -1.04 0.15
O -1.02 2.65 1.75
C -1.41 -0.73 1.69
N 4.79 -0.01 -0.71
C -1.88 0.99 -0.13
C 3.84 -0.16 -2.91
C -2.90 -1.32 -0.32
H -3.10 0.28 -1.75
H 0.60 1.58 -1.30
C 1.21 1.16 -0.50
C -2.34 -0.12 -1.08
H 3.98 -0.42 -3.95
C 3.62 0.47 -0.28
F -2.05 0.50 3.63
H 0.25 -0.76 -0.52
C -1.92 -1.83 0.74
H -1.05 -2.28 0.25
F -2.83 -1.49 3.40
F -3.60 0.12 2.20
O 0.45 1.31 2.61
H -1.50 -0.44 -1.71

Rotational constants (GHz): 0.586, 0.108, 0.104

O=[N+]([O-])[C@]1(CCc2ccccc2)C[C@H]2CCCN[C@@H]2C1, C16H22N2O2

42
O=[N+]([O-])[C@]1(CCc2ccccc2)C[C@H]2CCCN[C@@H]2C1 C16H22N2O2
C 0.44 0.25 -1.43
C -3.34 -0.07 -3.35
H -1.68 2.34 -0.58
C 2.08 -0.66 2.65
C 1.83 0.01 1.34
C -0.69 0.50 -2.42
C -2.16 -0.06 -4.32
C -0.85 -0.41 -3.61
H -2.05 1.08 0.59
H 1.42 0.54 -1.78
H -0.04 0.88 1.98
C 2.45 -2.67 3.96
H -0.89 -1.45 -3.26
C 0.01 1.01 -0.16
O 1.32 2.77 -1.08
C 2.11 0.08 3.83
H 2.24 -2.63 1.82
H -4.25 0.25 -3.86
H 2.20 -0.61 0.52
N 0.69 2.38 -0.11
N -3.09 0.85 -2.23
H -3.49 -1.10 -2.99
H 2.59 -3.74 4.00
H -2.00 -0.62 -1.17
H 2.63 -2.40 6.08
H -0.22 -0.65 1.13
H 2.38 0.96 1.30
H 1.99 1.16 3.78
C -1.91 0.43 -1.51
H -0.61 1.54 -2.77
C -1.51 1.29 -0.33
O 0.53 3.02 0.92
C 2.25 -2.04 2.73
H 0.47 -0.82 -1.18
H -0.01 -0.33 -4.30
H -2.36 -0.76 -5.13
C 0.34 0.29 1.14
C 2.31 -0.54 5.06
H 2.33 0.05 5.96
H -3.90 0.86 -1.62
C 2.48 -1.92 5.13
H -2.07 0.94 -4.75

Rotational constants (GHz): 0.690, 0.157, 0.144

O=[N+]([O-])[C@]1(CCc2ccccc2)C[C@@H]2CCCN[C@@H]2C1, C16H22N2O2

42
O=[N+]([O-])[C@]1(CCc2ccccc2)C[C@@H]2CCCN[C@@H]2C1 C16H22N2O2
H 1.02 -2.24 0.49
C -0.84 1.94 -4.18
H -1.89 1.57 -1.00
C -0.06 3.20 -2.17
H 1.30 0.72 -2.96
C 0.82 -2.12 2.61
H -0.91 1.92 0.42
O -2.52 -0.93 -1.57
C -0.05 -2.23 3.69
C 0.19 1.87 -1.48
H 1.19 -0.79 -1.17
C 0.33 0.69 -2.46
C -1.15 3.09 -3.23
C -0.68 -0.11 -0.36
C 2.19 -2.14 2.86
H -0.26 -2.48 5.81
C 0.43 -2.38 4.98
H 3.75 -2.31 4.32
C -0.06 -0.43 0.99
H -1.22 4.03 -3.79
H 1.12 1.93 -0.90
C -0.92 1.40 -0.54
H -0.31 3.97 -1.43
H 0.86 3.53 -2.65
H 0.09 2.15 -4.71
H -0.73 -0.09 1.78
O -2.62 -1.06 0.59
H -1.62 1.84 -4.93
C 1.80 -2.41 5.22
N -2.05 -0.78 -0.45
H -0.18 -1.40 -2.09
H -0.61 -2.51 1.09
C 2.68 -2.29 4.15
C 0.28 -1.91 1.22
H 2.88 -2.06 2.03
H -1.57 0.34 -3.13
H 2.18 -2.52 6.22
H 0.85 0.17 1.06
H -1.12 -2.22 3.51
N -0.69 0.66 -3.51
C 0.21 -0.53 -1.56
H -2.13 2.93 -2.77

Rotational constants (GHz): 0.820, 0.158, 0.147

O=[N+]([O-])[C@]1(CCc2ccccc2)CCSN1, C11H14N2O2S

30
O=[N+]([O-])[C@]1(CCc2ccccc2)CCSN1 C11H14N2O2S
C -1.97 1.35 1.68
O 2.16 2.08 -0.67
C 0.52 -0.18 0.02
H 0.42 -1.22 0.32
C -3.53 0.07 3.00
H 4.51 -1.50 -1.98
C -1.81 0.28 0.80
C 2.91 -0.66 -0.75
O 1.28 1.70 -2.62
H 0.93 0.38 0.86
S 2.39 -1.71 -3.07
C -2.83 1.25 2.78
H -1.25 -0.18 -1.21
H 0.66 -0.24 -2.94
C -2.52 -0.89 1.04
H -0.76 1.43 -0.66
H -2.95 2.09 3.45
N 1.06 -0.90 -2.28
C -0.85 0.38 -0.35
H -3.92 -1.92 2.30
C 3.64 -0.86 -2.07
H 3.40 0.05 -0.09
C 1.52 -0.16 -1.13
C -3.37 -1.00 2.13
H -1.43 2.27 1.51
H 2.79 -1.61 -0.24
H 3.93 0.09 -2.52
H -4.20 -0.01 3.85
H -2.41 -1.73 0.36
N 1.68 1.34 -1.52

Rotational constants (GHz): 1.075, 0.231, 0.210

O=[N+]([O-])[C@]1(CO)CCOc2ncsc21, C7H8N2O4S

22
O=[N+]([O-])[C@]1(CO)CCOc2ncsc21 C7H8N2O4S
H 1.35 0.76 -4.10
C 0.40 -0.93 -1.56
H -0.43 -3.15 0.57
C 0.32 0.24 -0.84
H -1.79 -1.08 0.49
O 0.75 1.20 2.54
H 1.05 -2.18 0.74
H -1.63 1.33 1.78
H -0.13 2.92 1.35
O 0.10 -2.15 -1.09
H -0.86 -1.15 1.99
S 0.78 1.55 -1.86
N 0.79 -0.83 -2.86
O -0.65 2.70 0.57
C -0.18 0.31 0.55
H -1.99 1.29 0.04
C 0.03 -2.20 0.34
C 1.02 0.43 -3.13
C -1.20 1.43 0.78
N 0.99 0.54 1.53
C -0.78 -1.05 0.91
O 2.06 0.02 1.27

Rotational constants (GHz): 0.911, 0.651, 0.487